A relaxed molecule: computed positions (Å); atoms in the order of the SMILES, hydrogens last

**CC(=O)CC(=O)OC(=O)Cc1ccncc1**

Bonds of each atom but hydrogen, with their lengths:
C1: C2 1.500, H17 1.089, H18 1.091, H19 1.085
C2: C1 1.500, O3 1.211, C4 1.518
O3: C2 1.211
C4: C2 1.518, C5 1.508, H20 1.089, H21 1.090
C5: C4 1.508, O6 1.192, O7 1.383
O6: C5 1.192
O7: C5 1.383, C8 1.370
C8: O7 1.370, O9 1.196, C10 1.506
O9: C8 1.196
C10: C8 1.506, C11 1.499, H22 1.092, H23 1.089
C11: C10 1.499, C12 1.392, C16 1.389
C12: C11 1.392, C13 1.388, H24 1.083
C13: C12 1.388, N14 1.336, H25 1.082
N14: C13 1.336, C15 1.334
C15: N14 1.334, C16 1.391, H26 1.083
C16: C11 1.389, C15 1.391, H27 1.081

Angles: C1–C2–O3 123°, C1–C2–C4 115°, O3–C2–C4 122°, C2–C4–C5 116°, C4–C5–O6 124°, C4–C5–O7 119°, O6–C5–O7 118°, C5–O7–C8 122°, O7–C8–O9 124°, O7–C8–C10 110°, O9–C8–C10 127°, C8–C10–C11 112°, C10–C11–C12 120°, C10–C11–C16 122°, C12–C11–C16 118°, C11–C12–C13 119°, C12–C13–N14 124°, C13–N14–C15 117°, N14–C15–C16 124°, C11–C16–C15 119°

{"atoms": ["C", "C", "O", "C", "C", "O", "O", "C", "O", "C", "C", "C", "C", "N", "C", "C", "H", "H", "H", "H", "H", "H", "H", "H", "H", "H", "H"],
 "positions": [[1.118, -2.354, 1.782], [-0.226, -1.688, 1.758], [-1.02, -1.849, 0.858], [-0.528, -0.786, 2.941], [-1.69, 0.159, 2.765], [-2.539, 0.323, 3.585], [-1.81, 0.844, 1.57], [-0.765, 0.966, 0.693], [0.384, 0.963, 1.026], [-1.295, 1.135, -0.706], [-0.214, 1.02, -1.738], [0.274, -0.229, -2.11], [1.287, -0.3, -3.056], [1.836, 0.769, -3.64], [1.362, 1.961, -3.275], [0.349, 2.138, -2.339], [1.342, -2.748, 2.772], [1.868, -1.595, 1.553], [1.159, -3.142, 1.038], [-0.774, -1.412, 3.798], [0.365, -0.214, 3.192], [-1.796, 2.104, -0.753], [-2.062, 0.374, -0.846], [-0.128, -1.132, -1.667], [1.68, -1.261, -3.362], [1.813, 2.82, -3.756], [0.011, 3.134, -2.089]]}